# Vibrations of COC(=O)CC(=O)C[C@H]1CO1, C7H10O4 (computed, gas phase, harmonic)

Harmonic vibrations (cm^-1): 29, 57, 64, 95, 139, 162, 178, 199, 272, 340, 352, 398, 452, 518, 556, 638, 733, 787, 815, 877, 910, 942, 967, 982, 1041, 1101, 1106, 1165, 1177, 1184, 1185, 1216, 1228, 1240, 1287, 1292, 1322, 1378, 1442, 1448, 1466, 1480, 1497, 1508, 1532, 1774, 1792, 3066, 3067, 3070, 3116, 3124, 3126, 3138, 3151, 3183, 3214
Zero-point energy: 4.561 eV
Entropy at 298.15 K (vibrations below 60 cm^-1 counted as 60): 449.2 J/(mol K)
Rotational constants (GHz): 1.408, 0.897, 0.637